Computed bonds broken and formed (isolated molecules, 298.15 K, bond dissociation enthalpies in kJ/mol, machine-learned potential, ±2 kJ/mol):

C#CC(=S)CCCl + ClCl -> C#CC(=S)CC(Cl)Cl + Cl; broken C-H in C#CC(=S)CCCl 408, Cl-Cl in ClCl 242; formed C-Cl in C#CC(=S)CC(Cl)Cl 330, H-Cl in Cl 431; ΔH 650 - 761 = -111 kJ/mol

C#CC(=S)COC(F)(F)F + CCl -> CC(=S)COC(F)(F)F + C#CCl; broken C-C in C#CC(=S)COC(F)(F)F 490, C-Cl in CCl 350; formed C-C in CC(=S)COC(F)(F)F 358, C-Cl in C#CCl 459; ΔH 840 - 817 = 23 kJ/mol